Computed deprotonation enthalpies (isolated molecules, 298.15 K, machine-learned potential, ±2 kJ/mol):

CS(=O)(=O)C1=NCCO1:

| ion formed | atom | deprotonation enthalpy (kJ/mol) |
| --- | --- | --- |
| [CH2-]S(=O)(=O)C1=NCCO1 | C | 1505.2 |

CS(=O)C1=NCCO1:

| ion formed | atom | deprotonation enthalpy (kJ/mol) |
| --- | --- | --- |
| [CH2-]S(=O)C1=NCCO1 | C | 1546.6 |